**Geometry, computed (gas phase, Å, at the energy minimum)**

19
C5H9FN2O2
O 1.298 -0.308 2.478
N 1.021 -1.038 1.538
H -0.599 2.444 0.298
N -0.228 -0.874 0.952
H 0.252 -0.730 -2.413
C 0.396 -0.404 -1.384
C -0.800 0.463 1.127
O 1.729 -1.934 1.104
H -1.850 0.366 0.856
F -1.467 1.020 -1.656
H 0.929 1.599 0.536
H -0.733 0.741 2.171
C -0.109 1.474 0.220
H 0.405 1.703 -1.867
H -1.373 -1.408 -0.656
H 0.104 -2.358 -0.474
H 1.468 -0.407 -1.180
C -0.134 1.008 -1.223
C -0.310 -1.359 -0.428
SMILES: O=[N+]([O-])N1CCC(F)CC1

30
C11H17NO
H 3.333 -0.815 2.164
H 2.254 1.702 -0.332
C -1.218 -0.335 -1.274
H 1.741 -1.483 2.533
C -2.198 -0.816 -0.408
H 0.927 0.884 3.086
H -3.515 1.092 -1.824
H 3.609 1.028 0.570
H 2.486 -1.806 0.968
H 2.844 0.072 -0.694
C -2.762 -0.098 -3.160
N -1.428 -0.212 -2.652
H -3.327 -0.981 -2.860
C 0.342 -0.140 0.593
H 1.093 2.166 1.886
H -3.178 -1.093 -0.770
H -2.664 -1.345 1.611
C 0.040 0.003 -0.754
C -0.654 -0.637 1.445
H 2.527 1.511 2.689
H -2.713 -0.073 -4.244
H -0.457 -0.763 2.500
C 2.354 -1.052 1.744
H -0.789 0.437 -3.082
C -1.902 -0.965 0.945
O -3.445 1.085 -2.782
C 2.653 0.787 0.106
H 0.784 0.377 -1.444
C 1.712 0.213 1.163
C 1.551 1.256 2.275
SMILES: CC(C)(C)c1cccc(NCO)c1

19
C7H6ClNO3S
C -1.100 2.023 0.843
O 2.129 -1.452 -0.883
H 1.637 2.190 -1.142
H 0.135 3.645 0.171
S -0.870 -1.907 0.000
N 0.205 -2.715 0.909
C 0.814 1.762 -0.589
H 0.075 -2.575 1.899
O -2.129 -2.052 0.651
C 0.622 0.384 -0.617
C -0.035 2.578 0.150
H 1.157 -2.608 0.582
H -1.773 2.654 1.404
Cl 2.112 0.158 -2.896
C -1.318 0.649 0.801
O -0.665 -2.298 -1.352
C 1.627 -0.464 -1.317
C -0.458 -0.174 0.086
H -2.165 0.202 1.300
SMILES: NS(=O)(=O)c1ccccc1C(=O)Cl

31
C13H8Cl2N4O3S
C 0.949 0.946 0.798
C -1.904 -2.107 -0.141
H 0.198 0.074 -1.647
Cl 1.528 1.818 5.197
C 3.271 3.463 3.760
H 3.739 3.996 4.571
C -0.700 -0.788 1.499
C -1.234 -1.435 -1.172
O 2.850 2.883 1.724
C -0.033 -0.106 0.474
C -1.619 -1.768 1.191
S -3.084 -3.397 -0.339
H -2.133 -2.291 1.985
C -1.466 -1.694 -2.608
N -0.584 -1.882 -3.519
C 2.042 2.131 2.510
Cl 2.818 2.905 -2.500
O -3.574 -0.692 -2.648
H -3.146 -3.358 -1.677
H 1.225 -2.168 -3.794
O 0.712 -1.987 -3.003
N 3.622 3.720 2.526
C 2.276 2.465 3.816
H -2.801 -1.813 -4.074
N -2.795 -1.811 -3.060
C 2.098 2.144 -1.253
N 1.165 1.203 2.047
C 1.588 1.606 -0.300
H -4.214 -1.081 -2.043
C -0.310 -0.441 -0.845
H -0.487 -0.534 2.526
SMILES: O/N=C(/NO)c1cc(/C(C#CCl)=N/c2oncc2Cl)ccc1S

31
C13H8Cl2N4O3S
C -1.992 -0.619 0.367
C 4.743 0.412 -2.075
C 1.613 0.355 -0.238
Cl 4.615 -0.485 -3.512
C 1.961 1.781 1.955
C 0.279 -0.247 -0.421
O -4.390 0.787 -0.035
H -3.223 -0.276 4.391
C 5.870 1.107 -1.586
Cl 2.203 2.665 3.301
H -4.699 0.189 -0.727
N -2.587 -0.509 2.651
C 0.002 -1.014 -1.558
H -4.349 -2.053 0.074
H -0.535 0.533 1.407
H 0.776 -1.158 -2.297
H -4.774 0.407 1.866
C -1.244 -1.584 -1.719
C 3.771 0.618 -1.134
S -3.776 -2.216 -1.126
H -1.448 -2.194 -2.589
O 4.286 1.389 -0.146
C -2.254 -1.401 -0.766
N -4.295 -0.051 1.102
N 5.613 1.690 -0.444
C -2.979 -0.362 1.436
C 1.825 1.133 0.945
H 6.850 1.199 -2.024
O -3.640 -0.177 3.533
C -0.724 -0.061 0.525
N 2.500 0.141 -1.155
SMILES: O/N=C(\NO)c1cc(/C(C#CCl)=N/c2oncc2Cl)ccc1S

25
C10H14O
O -0.694 1.265 -2.529
H -3.023 -0.549 -1.642
H 2.435 -3.627 0.627
H -1.132 3.450 0.644
H -1.051 1.136 1.557
H 2.451 -1.323 -0.323
C -0.678 1.277 0.551
H -0.046 2.937 -0.745
C -1.679 1.096 -1.838
H 4.072 -1.910 1.472
H 0.502 -0.652 1.997
H -3.760 0.903 -2.300
C -1.782 1.639 -0.459
H 1.237 -3.100 1.893
C -0.781 2.661 -0.003
C -2.857 0.291 -2.318
C 2.050 -1.434 0.674
C 0.932 -0.537 1.005
H 2.868 -1.392 2.737
C 3.035 -1.808 1.754
C 2.062 -2.829 1.250
C 0.435 0.388 0.178
H -2.674 -0.072 -3.324
H -2.779 1.680 -0.046
H 0.856 0.512 -0.812
SMILES: CC(=O)[C@@H]1C[C@@H]1/C=C/C1CC1